Conformers, computed (gas phase, atoms numbered as in the SMILES, hydrogens last, ±0.4 kJ/mol)

O=CCSCc1ccc(C(F)(F)F)cc1

conformer	shape	relative energy (kJ/mol)
1	O1-C2-C3-S4 102°; C2-C3-S4-C5 -69°; C3-S4-C5-C6 -64°; S4-C5-C6-C7 107°; C8-C9-C10-F11 153°	0.00
2	O1-C2-C3-S4 6°; C2-C3-S4-C5 -62°; C3-S4-C5-C6 -49°; S4-C5-C6-C7 113°; C8-C9-C10-F11 151°	8.26
3	O1-C2-C3-S4 140°; C2-C3-S4-C5 -78°; C3-S4-C5-C6 57°; S4-C5-C6-C7 -116°; C8-C9-C10-F11 -136°	8.87
4	O1-C2-C3-S4 103°; C2-C3-S4-C5 -70°; C3-S4-C5-C6 177°; S4-C5-C6-C7 88°; C8-C9-C10-F11 153°	8.93

O=CCSCc1ccc(F)cc1

conformer	shape	relative energy (kJ/mol)
1	O1-C2-C3-S4 -102°; C2-C3-S4-C5 70°; C3-S4-C5-C6 64°; S4-C5-C6-C7 72°	0.00
2	O1-C2-C3-S4 142°; C2-C3-S4-C5 -78°; C3-S4-C5-C6 55°; S4-C5-C6-C7 63°	8.27
3	O1-C2-C3-S4 104°; C2-C3-S4-C5 -71°; C3-S4-C5-C6 178°; S4-C5-C6-C7 88°	8.39
4	O1-C2-C3-S4 7°; C2-C3-S4-C5 -63°; C3-S4-C5-C6 -50°; S4-C5-C6-C7 -67°	8.53
5	O1-C2-C3-S4 127°; C2-C3-S4-C5 96°; C3-S4-C5-C6 -60°; S4-C5-C6-C7 108°	12.21

O=CCSCc1ccccc1

conformer	shape	relative energy (kJ/mol)
1	O1-C2-C3-S4 102°; C2-C3-S4-C5 -70°; C3-S4-C5-C6 -63°; S4-C5-C6-C7 107°	0.00
2	O1-C2-C3-S4 144°; C2-C3-S4-C5 -78°; C3-S4-C5-C6 55°; S4-C5-C6-C7 -115°	7.76
3	O1-C2-C3-S4 6°; C2-C3-S4-C5 -63°; C3-S4-C5-C6 -49°; S4-C5-C6-C7 111°	7.95
4	O1-C2-C3-S4 105°; C2-C3-S4-C5 -68°; C3-S4-C5-C6 -178°; S4-C5-C6-C7 87°	8.10
5	O1-C2-C3-S4 128°; C2-C3-S4-C5 95°; C3-S4-C5-C6 -59°; S4-C5-C6-C7 -71°	10.29

O=CCSCc1ccco1

conformer	shape	relative energy (kJ/mol)
1	O1-C2-C3-S4 -102°; C2-C3-S4-C5 68°; C3-S4-C5-C6 63°; S4-C5-C6-C7 -101°	0.00
2	O1-C2-C3-S4 105°; C2-C3-S4-C5 -71°; C3-S4-C5-C6 -81°; S4-C5-C6-C7 -107°	6.95
3	O1-C2-C3-S4 4°; C2-C3-S4-C5 -61°; C3-S4-C5-C6 -46°; S4-C5-C6-C7 110°	8.46
4	O1-C2-C3-S4 133°; C2-C3-S4-C5 93°; C3-S4-C5-C6 -56°; S4-C5-C6-C7 107°	9.92
5	O1-C2-C3-S4 130°; C2-C3-S4-C5 93°; C3-S4-C5-C6 -58°; S4-C5-C6-C7 -89°	10.43

O=CCSCc1cccs1

conformer	shape	relative energy (kJ/mol)
1	O1-C2-C3-S4 -100°; C2-C3-S4-C5 70°; C3-S4-C5-C6 66°; S4-C5-C6-C7 62°	0.00
2	O1-C2-C3-S4 2°; C2-C3-S4-C5 -60°; C3-S4-C5-C6 -46°; S4-C5-C6-C7 115°	0.85
3	O1-C2-C3-S4 -141°; C2-C3-S4-C5 80°; C3-S4-C5-C6 -55°; S4-C5-C6-C7 116°	1.33
4	O1-C2-C3-S4 103°; C2-C3-S4-C5 -70°; C3-S4-C5-C6 180°; S4-C5-C6-C7 -107°	3.56
5	O1-C2-C3-S4 127°; C2-C3-S4-C5 96°; C3-S4-C5-C6 -58°; S4-C5-C6-C7 106°	4.26

O=[N+]([O-])CSCBr

conformer	shape	relative energy (kJ/mol)
1	O1-N2-C4-S5 106°; N2-C4-S5-C6 77°; C4-S5-C6-Br7 66°	0.00
2	O1-N2-C4-S5 -42°; N2-C4-S5-C6 -85°; C4-S5-C6-Br7 70°	11.95
3	O1-N2-C4-S5 101°; N2-C4-S5-C6 75°; C4-S5-C6-Br7 170°	12.42
4	O1-N2-C4-S5 174°; N2-C4-S5-C6 -177°; C4-S5-C6-Br7 -69°	17.66
5	O1-N2-C4-S5 90°; N2-C4-S5-C6 179°; C4-S5-C6-Br7 -180°	35.60